# Geometry (computed, gas phase, Å, at the energy minimum)

21
C6H5N7O3
N 1.26 -2.79 0.06
N 1.44 3.12 -2.02
H -0.41 -0.90 -0.96
C -0.12 -0.77 0.08
C -3.19 -0.20 1.68
C -1.31 -0.27 0.83
O -2.63 0.98 1.92
C 0.35 -2.09 0.62
C 0.93 1.32 -0.92
H 2.49 2.62 -0.32
N 1.75 2.37 -0.96
N 0.11 1.39 -1.94
N -2.45 -1.02 1.02
N 0.45 2.52 -2.61
O 1.73 -2.14 -1.08
H 2.40 -2.75 -1.41
H -0.08 -2.52 1.52
N -1.36 0.93 1.35
C 0.99 0.27 0.13
O 1.86 0.30 0.96
H -4.19 -0.36 2.06
SMILES: O=C(c1nnn[nH]1)[C@@H](/C=N\O)c1ncon1